## Proton affinities of Cc1ccc(CO)cc1, computed (gas phase, 298.15 K, ±0.02 eV)

| ion formed | atom | proton affinity (eV) |
| --- | --- | --- |
| Cc1ccc(C[OH2+])cc1 | O | 8.394 |